Calculated geometry (gas phase, Å, at the energy minimum)

OC[C@@H]1CCC[C@H](CO)O1, C7H14O3

Rotational constants (GHz): 1.705, 1.039, 0.725

24
OC[C@@H]1CCC[C@H](CO)O1 C7H14O3
O 2.850 0.294 0.923
C 2.465 0.508 -0.420
C 0.961 0.586 -0.575
C 0.328 1.718 0.217
C -1.192 1.641 0.144
C -1.665 0.251 0.554
C -0.949 -0.803 -0.268
C -1.273 -2.215 0.156
O -0.602 -3.168 -0.642
O 0.466 -0.676 -0.132
H 2.367 -0.480 1.225
H 2.914 1.450 -0.730
H 2.847 -0.287 -1.066
H 0.722 0.703 -1.642
H 0.662 1.640 1.253
H 0.688 2.671 -0.175
H -1.644 2.404 0.777
H -1.518 1.842 -0.881
H -1.446 0.079 1.611
H -2.743 0.149 0.415
H -1.202 -0.682 -1.330
H -2.340 -2.397 0.042
H -1.013 -2.334 1.213
H 0.319 -2.895 -0.667

OC[C@@H]1CCC[C@@H](Cc2ccccc2)O1, C13H18O2

Rotational constants (GHz): 1.405, 0.294, 0.264

33
OC[C@@H]1CCC[C@@H](Cc2ccccc2)O1 C13H18O2
O 2.327 -3.626 -1.056
C 1.748 -3.581 0.231
C 1.197 -2.210 0.546
C 0.565 -2.129 1.923
C -0.112 -0.776 2.111
C -1.090 -0.531 0.968
C -0.416 -0.691 -0.390
C 0.543 0.451 -0.751
C -0.183 1.755 -0.933
C -0.928 1.995 -2.089
C -1.630 3.183 -2.250
C -1.599 4.153 -1.253
C -0.861 3.926 -0.098
C -0.159 2.735 0.058
O 0.235 -1.958 -0.477
H 1.678 -3.240 -1.650
H 2.530 -3.838 0.944
H 0.938 -4.313 0.323
H 2.013 -1.481 0.465
H -0.175 -2.928 2.014
H 1.330 -2.295 2.684
H 0.646 0.010 2.136
H -0.634 -0.738 3.067
H -1.899 -1.261 1.029
H -1.538 0.461 1.037
H -1.184 -0.732 -1.164
H 1.309 0.568 0.015
H 1.048 0.169 -1.676
H -0.951 1.247 -2.871
H -2.196 3.355 -3.154
H -2.141 5.079 -1.379
H -0.828 4.676 0.680
H 0.417 2.565 0.959

OC[C@@H]1CCC[C@H](c2ccccc2)O1, C12H16O2

Rotational constants (GHz): 1.240, 0.410, 0.343

30
OC[C@@H]1CCC[C@H](c2ccccc2)O1 C12H16O2
O -2.823 1.240 2.139
C -3.059 1.116 0.752
C -1.794 1.320 -0.048
C -2.001 1.192 -1.545
C -0.660 1.278 -2.264
C 0.316 0.271 -1.667
C 0.404 0.442 -0.153
C 1.303 -0.588 0.472
C 2.668 -0.337 0.584
C 3.525 -1.304 1.098
C 3.020 -2.532 1.511
C 1.656 -2.785 1.407
C 0.801 -1.819 0.888
O -0.889 0.326 0.426
H -2.051 0.698 2.326
H -3.794 1.874 0.482
H -3.473 0.131 0.510
H -1.377 2.309 0.188
H -2.473 0.228 -1.751
H -2.679 1.976 -1.888
H -0.253 2.287 -2.149
H -0.783 1.104 -3.333
H -0.020 -0.749 -1.868
H 1.312 0.381 -2.098
H 0.799 1.444 0.069
H 3.063 0.622 0.272
H 4.582 -1.097 1.182
H 3.683 -3.284 1.914
H 1.257 -3.735 1.731
H -0.260 -2.011 0.811

S[C@@H]1CCC[C@@H](Br)O1, C5H9BrOS

Rotational constants (GHz): 1.944, 0.716, 0.597

17
S[C@@H]1CCC[C@@H](Br)O1 C5H9BrOS
S -2.400 1.575 0.835
C -0.969 0.835 0.040
C -1.150 -0.671 -0.026
C 0.110 -1.321 -0.587
C 1.321 -0.874 0.219
C 1.370 0.634 0.348
Br 1.909 1.429 -1.411
O 0.191 1.189 0.800
H -2.074 2.842 0.559
H -0.854 1.252 -0.961
H -2.018 -0.897 -0.645
H -1.351 -1.041 0.983
H 0.241 -1.032 -1.631
H 0.021 -2.406 -0.557
H 1.248 -1.263 1.238
H 2.252 -1.233 -0.214
H 2.153 0.980 1.011

S[C@@H]1CCC[C@@H](Cc2ccccc2)O1, C12H16OS

Rotational constants (GHz): 1.149, 0.358, 0.318

30
S[C@@H]1CCC[C@@H](Cc2ccccc2)O1 C12H16OS
S -1.651 -1.572 -2.057
C -1.268 -2.039 -0.322
C -2.569 -2.126 0.466
C -3.133 -0.739 0.753
C -2.054 0.128 1.394
C -0.812 0.150 0.520
C 0.342 0.910 1.152
C 1.515 1.079 0.226
C 1.652 2.241 -0.533
C 2.714 2.396 -1.418
C 3.657 1.384 -1.556
C 3.530 0.220 -0.804
C 2.467 0.070 0.079
O -0.341 -1.179 0.291
H -0.383 -1.644 -2.477
H -0.775 -3.006 -0.357
H -2.335 -2.622 1.411
H -3.285 -2.749 -0.069
H -4.003 -0.816 1.404
H -3.466 -0.273 -0.177
H -2.412 1.149 1.538
H -1.785 -0.273 2.376
H -1.059 0.601 -0.448
H 0.643 0.379 2.058
H -0.029 1.892 1.454
H 0.924 3.035 -0.425
H 2.806 3.307 -1.992
H 4.486 1.503 -2.239
H 4.259 -0.571 -0.905
H 2.366 -0.839 0.656

S[C@@H]1CCC[C@@H](Cl)O1, C5H9ClOS

Rotational constants (GHz): 2.291, 0.997, 0.810

17
S[C@@H]1CCC[C@@H](Cl)O1 C5H9ClOS
S 1.502 0.394 2.551
C 0.912 0.255 0.859
C -0.362 1.066 0.701
C -0.934 0.858 -0.697
C -1.110 -0.629 -0.963
C 0.169 -1.390 -0.675
Cl 1.398 -1.025 -1.976
O 0.687 -1.130 0.583
H 2.679 -0.203 2.338
H 1.683 0.619 0.179
H -0.140 2.117 0.885
H -1.080 0.736 1.456
H -1.889 1.373 -0.795
H -0.257 1.284 -1.439
H -1.869 -1.038 -0.291
H -1.423 -0.824 -1.986
H 0.035 -2.464 -0.731